Computed isomers (isolated molecules, 298.15 K, machine-learned potential, ±1 kJ/mol)

C12H27N2O2PSi

isomer,enthalpy above the lowest of these (kJ/mol)
CP(C)[C@]1(CO)CC[C@](/C=N\O)([Si](C)(C)C)CN1,18
CP(C)[C@]1(CO)CC[C@@](/C=N\O)([Si](C)(C)C)CN1,8
CP(C)[C@]1(CO)CC[C@@](/C=N/O)([Si](C)(C)C)CN1,0

C12H14S

isomer,enthalpy above the lowest of these (kJ/mol)
CS/C=C/C=C\Cc1ccccc1,5
CS/C=C\C=C/Cc1ccccc1,5
CS/C=C\C=C\Cc1ccccc1,0
CS/C=C/C=C/Cc1ccccc1,0

C10H12OS

isomer,enthalpy above the lowest of these (kJ/mol)
O/C(=C/C1CC1)Cc1cccs1,10
O/C(=C\C1CC1)Cc1cccs1,0